Conformers (computed, isolated molecules, atoms numbered as in the SMILES, hydrogens last, machine-learned potential, ±0.004 eV)

OB(O)/C=C\C=N\c1ccncc1:

{"conformer": "1", "shape": "H14-O1-B2-O3 180°; O1-B2-O3-H15 0°; O1-B2-C4-C5 -1°; C4-C5-C6-N7 1°; C6-N7-C8-C9 -44°; hydrogen bond O1-H···N7 1.76 Å", "relative_energy_ev": 0.000}
{"conformer": "2", "shape": "H14-O1-B2-O3 180°; O1-B2-O3-H15 0°; O1-B2-C4-C5 177°; C4-C5-C6-N7 178°; C6-N7-C8-C9 -138°", "relative_energy_ev": 0.124}
{"conformer": "3", "shape": "H14-O1-B2-O3 -178°; O1-B2-O3-H15 -178°; O1-B2-C4-C5 -103°; C4-C5-C6-N7 10°; C6-N7-C8-C9 -43°", "relative_energy_ev": 0.305}
{"conformer": "4", "shape": "H14-O1-B2-O3 -10°; O1-B2-O3-H15 8°; O1-B2-C4-C5 -87°; C4-C5-C6-N7 -8°; C6-N7-C8-C9 -49°", "relative_energy_ev": 0.368}
{"conformer": "5", "shape": "H14-O1-B2-O3 -10°; O1-B2-O3-H15 7°; O1-B2-C4-C5 -83°; C4-C5-C6-N7 -12°; C6-N7-C8-C9 -50°", "relative_energy_ev": 0.369}

NS(=O)(=O)[C@]12CCS[C@@H]1CC[C@H](Cl)C2:

{"conformer": "1", "shape": "H15-N1-S2-O3 -34°; N1-S2-C5-C6 40°", "relative_energy_ev": 0.000}
{"conformer": "2", "shape": "H15-N1-S2-O3 151°; N1-S2-C5-C6 -93°; S2 on C5 axial; C6 on C5 equatorial; S8 on C9 equatorial; Cl13 on C12 axial", "relative_energy_ev": 0.002}
{"conformer": "3", "shape": "H15-N1-S2-O3 -1°; N1-S2-C5-C6 -68°", "relative_energy_ev": 0.046}

CNC(C)(C)C[P@](C)c1c[nH]cn1:

{"conformer": "1", "shape": "C1-N2-C3-C4 67°; N2-C3-C6-P7 62°; C3-C6-P7-C8 -169°; C6-P7-C9-C10 -137°", "relative_energy_ev": 0.000}
{"conformer": "2", "shape": "C1-N2-C3-C4 63°; N2-C3-C6-P7 -176°; C3-C6-P7-C8 -171°; C6-P7-C9-C10 -138°", "relative_energy_ev": 0.024}
{"conformer": "3", "shape": "C1-N2-C3-C4 -167°; N2-C3-C6-P7 56°; C3-C6-P7-C8 -90°; C6-P7-C9-C10 -128°", "relative_energy_ev": 0.028}
{"conformer": "4", "shape": "C1-N2-C3-C4 -62°; N2-C3-C6-P7 -178°; C3-C6-P7-C8 -171°; C6-P7-C9-C10 -140°", "relative_energy_ev": 0.034}
{"conformer": "5", "shape": "C1-N2-C3-C4 -49°; N2-C3-C6-P7 -179°; C3-C6-P7-C8 -171°; C6-P7-C9-C10 -139°", "relative_energy_ev": 0.034}

COC#CN(Cc1nnns1)C(F)F:

{"conformer": "1", "shape": "C4-N5-C6-C7 -49°; N5-C6-C7-N8 124°; C4-N5-C12-F13 90°", "relative_energy_ev": 0.000}
{"conformer": "2", "shape": "C4-N5-C6-C7 -70°; N5-C6-C7-N8 152°; C4-N5-C12-F13 157°", "relative_energy_ev": 0.004}
{"conformer": "3", "shape": "C4-N5-C6-C7 -51°; N5-C6-C7-N8 131°; C4-N5-C12-F13 -151°", "relative_energy_ev": 0.020}
{"conformer": "4", "shape": "C4-N5-C6-C7 -64°; N5-C6-C7-N8 -138°; C4-N5-C12-F13 -156°", "relative_energy_ev": 0.023}
{"conformer": "5", "shape": "C4-N5-C6-C7 -69°; N5-C6-C7-N8 -134°; C4-N5-C12-F13 159°", "relative_energy_ev": 0.036}

NC(=O)O[C@H](c1cn[nH]n1)[C@H]1[C@H](Cl)[C@@H]2[C@H](C=O)[C@]2(CO)[C@@H]1O:

{"conformer": "1", "shape": "H23-N1-C2-O3 -167°; N1-C2-O4-C5 178°; C2-O4-C5-C6 -81°; O4-C5-C6-C7 82°; O4-C5-C11-C12 58°; hydrogen bond O20-H···O22 2.27 Å; hydrogen bond O22-H···O17 1.91 Å", "relative_energy_ev": 0.000}
{"conformer": "2", "shape": "H23-N1-C2-O3 -13°; N1-C2-O4-C5 180°; C2-O4-C5-C6 -84°; O4-C5-C6-C7 69°; O4-C5-C11-C12 59°; hydrogen bond O20-H···N10 2.16 Å; hydrogen bond O22-H···O17 1.88 Å", "relative_energy_ev": 0.020}
{"conformer": "3", "shape": "H23-N1-C2-O3 -161°; N1-C2-O4-C5 -180°; C2-O4-C5-C6 -96°; O4-C5-C6-C7 -34°; O4-C5-C11-C12 178°; hydrogen bond O22-H···O17 1.93 Å", "relative_energy_ev": 0.097}
{"conformer": "4", "shape": "H23-N1-C2-O3 -170°; N1-C2-O4-C5 171°; C2-O4-C5-C6 -126°; O4-C5-C6-C7 -75°; O4-C5-C11-C12 -74°; hydrogen bond O22-H···O17 1.93 Å", "relative_energy_ev": 0.098}
{"conformer": "5", "shape": "H23-N1-C2-O3 165°; N1-C2-O4-C5 179°; C2-O4-C5-C6 -86°; O4-C5-C6-C7 -10°; O4-C5-C11-C12 -62°; hydrogen bond O22-H···O17 1.95 Å", "relative_energy_ev": 0.124}

NC(=O)O[C@H](c1cn[nH]n1)[C@H]1[C@@H](Cl)[C@H]2[C@@H](C=O)[C@@]2(CO)[C@H]1O:

{"conformer": "1", "shape": "H23-N1-C2-O3 -177°; N1-C2-O4-C5 173°; C2-O4-C5-C6 -136°; O4-C5-C6-C7 91°; O4-C5-C11-C12 166°; hydrogen bond O22-H···O3 1.83 Å", "relative_energy_ev": 0.000}
{"conformer": "2", "shape": "H23-N1-C2-O3 14°; N1-C2-O4-C5 180°; C2-O4-C5-C6 -78°; O4-C5-C6-C7 83°; O4-C5-C11-C12 -180°", "relative_energy_ev": 0.046}
{"conformer": "3", "shape": "H23-N1-C2-O3 -163°; N1-C2-O4-C5 -179°; C2-O4-C5-C6 -85°; O4-C5-C6-C7 83°; O4-C5-C11-C12 176°", "relative_energy_ev": 0.087}
{"conformer": "4", "shape": "H23-N1-C2-O3 10°; N1-C2-O4-C5 174°; C2-O4-C5-C6 -138°; O4-C5-C6-C7 -76°; O4-C5-C11-C12 165°; hydrogen bond O22-H···O3 1.82 Å", "relative_energy_ev": 0.152}